Isomers of C10H14 (computed, gas phase, 298.15 K, from a machine-learned potential, ±1.9 kJ/mol)

isomer,enthalpy above the lowest of these (kJ/mol)
C#CC[C@@H]1C=C1C(C)(C)C,266.6
CC(C)C1C=CC=CC=C1,0.0